## Computed effects of one substituent (isolated molecules, 298.15 K, machine-learned potential, ±0.5 kcal/mol)

### Bond dissociation enthalpy

{"substituent": "benzyl", "molecule": "O=C(O)COC(=O)C(O)Cc1ccccc1", "product": "O=C(O)[CH]OC(=O)C(O)Cc1ccccc1 + [H]", "bond_dissociation_enthalpy_kcal_per_mol": 93.2}
{"substituent": "phenyl", "molecule": "O=C(O)COC(=O)C(O)c1ccccc1", "product": "O=C(O)[CH]OC(=O)C(O)c1ccccc1 + [H]", "bond_dissociation_enthalpy_kcal_per_mol": 93.6}
{"substituent": "methoxy", "molecule": "COC(O)C(=O)OCC(=O)O", "product": "COC(O)C(=O)O[CH]C(=O)O + [H]", "bond_dissociation_enthalpy_kcal_per_mol": 93.7}
{"substituent": "cyclopropyl", "molecule": "O=C(O)COC(=O)C(O)C1CC1", "product": "O=C(O)[CH]OC(=O)C(O)C1CC1 + [H]", "bond_dissociation_enthalpy_kcal_per_mol": 94.2}
{"substituent": "hydroxymethyl", "molecule": "O=C(O)COC(=O)C(O)CO", "product": "O=C(O)[CH]OC(=O)C(O)CO + [H]", "bond_dissociation_enthalpy_kcal_per_mol": 95.2}
{"substituent": "acetamido", "molecule": "CC(=O)NC(O)C(=O)OCC(=O)O", "product": "CC(=O)NC(O)C(=O)O[CH]C(=O)O + [H]", "bond_dissociation_enthalpy_kcal_per_mol": 95.2}
{"substituent": "acetoxy", "molecule": "CC(=O)OC(O)C(=O)OCC(=O)O", "product": "CC(=O)OC(O)C(=O)O[CH]C(=O)O + [H]", "bond_dissociation_enthalpy_kcal_per_mol": 95.5}
{"substituent": "vinyl", "molecule": "C=CC(O)C(=O)OCC(=O)O", "product": "C=CC(O)C(=O)O[CH]C(=O)O + [H]", "bond_dissociation_enthalpy_kcal_per_mol": 96.1}

{"substituent": "carbamoyl", "molecule": "NC(=O)c1cccc(S(=O)(=O)NCC(F)(F)F)c1", "product": "NC(=O)c1cc[c]c(S(=O)(=O)NCC(F)(F)F)c1 + [H]", "bond_dissociation_enthalpy_kcal_per_mol": 114.3}
{"substituent": "hydroxymethyl", "molecule": "O=S(=O)(NCC(F)(F)F)c1cccc(CO)c1", "product": "O=S(=O)(NCC(F)(F)F)c1[c]ccc(CO)c1 + [H]", "bond_dissociation_enthalpy_kcal_per_mol": 114.4}
{"substituent": "vinyl", "molecule": "C=Cc1cccc(S(=O)(=O)NCC(F)(F)F)c1", "product": "C=Cc1cc[c]c(S(=O)(=O)NCC(F)(F)F)c1 + [H]", "bond_dissociation_enthalpy_kcal_per_mol": 114.4}
{"substituent": "isopropyl", "molecule": "CC(C)c1cccc(S(=O)(=O)NCC(F)(F)F)c1", "product": "CC(C)c1cc[c]c(S(=O)(=O)NCC(F)(F)F)c1 + [H]", "bond_dissociation_enthalpy_kcal_per_mol": 114.7}
{"substituent": "mercapto", "molecule": "O=S(=O)(NCC(F)(F)F)c1cccc(S)c1", "product": "O=S(=O)(NCC(F)(F)F)c1[c]ccc(S)c1 + [H]", "bond_dissociation_enthalpy_kcal_per_mol": 114.9}
{"substituent": "carboxy", "molecule": "O=C(O)c1cccc(S(=O)(=O)NCC(F)(F)F)c1", "product": "O=C(O)c1cc[c]c(S(=O)(=O)NCC(F)(F)F)c1 + [H]", "bond_dissociation_enthalpy_kcal_per_mol": 114.9}
{"substituent": "methylthio", "molecule": "CSc1cccc(S(=O)(=O)NCC(F)(F)F)c1", "product": "CSc1cc[c]c(S(=O)(=O)NCC(F)(F)F)c1 + [H]", "bond_dissociation_enthalpy_kcal_per_mol": 115.1}
{"substituent": "fluoro", "molecule": "O=S(=O)(NCC(F)(F)F)c1cccc(F)c1", "product": "O=S(=O)(NCC(F)(F)F)c1[c]ccc(F)c1 + [H]", "bond_dissociation_enthalpy_kcal_per_mol": 115.1}

### Deprotonation enthalpy

{"substituent": "nitro", "molecule": "CON1CC([N+](=O)[O-])CC1=O", "product": "CON1C[C-]([N+](=O)[O-])CC1=O", "deprotonation_enthalpy_kcal_per_mol": 342.5}
{"substituent": "formyl", "molecule": "CON1CC(C=O)CC1=O", "product": "CON1C[C-](C=O)CC1=O", "deprotonation_enthalpy_kcal_per_mol": 351.7}
{"substituent": "acetyl", "molecule": "CON1CC(C(C)=O)CC1=O", "product": "CON1C[C-](C(C)=O)CC1=O", "deprotonation_enthalpy_kcal_per_mol": 354.7}
{"substituent": "carboxy", "molecule": "CON1CC(C(=O)O)CC1=O", "product": "CON1C[C-](C(=O)O)CC1=O", "deprotonation_enthalpy_kcal_per_mol": 355.6}
{"substituent": "methylsulfonyl", "molecule": "CON1CC(S(C)(=O)=O)CC1=O", "product": "CON1C[C-](S(C)(=O)=O)CC1=O", "deprotonation_enthalpy_kcal_per_mol": 355.9}
{"substituent": "methoxycarbonyl", "molecule": "COC(=O)C1CC(=O)N(OC)C1", "product": "COC(=O)[C-]1CC(=O)N(OC)C1", "deprotonation_enthalpy_kcal_per_mol": 358.7}
{"substituent": "cyano", "molecule": "CON1CC(C#N)CC1=O", "product": "CON1C[C-](C#N)CC1=O", "deprotonation_enthalpy_kcal_per_mol": 360.5}
{"substituent": "carbamoyl", "molecule": "CON1CC(C(N)=O)CC1=O", "product": "CON1C[C-](C(N)=O)CC1=O", "deprotonation_enthalpy_kcal_per_mol": 361.7}